## Computed conformers of O=C1OC[C@@H](C2CCC2)[C@@H]1CCl (isolated molecules, atoms numbered as in the SMILES, hydrogens last, ±0.4 kJ/mol)

conformer: shape | relative energy (kJ/mol)
- 1: C4-C5-C6-C7 -176°; C5-C10-C11-Cl12 68° | 0.00
- 2: C4-C5-C6-C7 -75°; C5-C10-C11-Cl12 68° | 1.80
- 3: C4-C5-C6-C7 -56°; C5-C10-C11-Cl12 76° | 2.11
- 4: C4-C5-C6-C7 75°; C5-C10-C11-Cl12 -50° | 5.58
- 5: C4-C5-C6-C7 -55°; C5-C10-C11-Cl12 -53° | 6.47